Conformers (computed, gas phase, atoms numbered as in the SMILES, hydrogens last, ±0.4 kJ/mol)

**C=C/C=C/OCC(N)=O**

conformer	shape	energy above the lowest (kJ/mol)
1	C1-C2-C3-C4 179°; C3-C4-O5-C6 0°; C4-O5-C6-C7 179°; O5-C6-C7-N8 0°; C6-C7-N8-H17 179°	0.00
2	C1-C2-C3-C4 180°; C3-C4-O5-C6 5°; C4-O5-C6-C7 -76°; O5-C6-C7-N8 -25°; C6-C7-N8-H17 12°	1.77
3	C1-C2-C3-C4 -180°; C3-C4-O5-C6 172°; C4-O5-C6-C7 -80°; O5-C6-C7-N8 -9°; C6-C7-N8-H17 -1°	6.51
4	C1-C2-C3-C4 180°; C3-C4-O5-C6 164°; C4-O5-C6-C7 174°; O5-C6-C7-N8 -2°; C6-C7-N8-H17 179°	7.54

**C=C/C=C\OCC(N)=O**

conformer	shape	energy above the lowest (kJ/mol)
1	C1-C2-C3-C4 -179°; C3-C4-O5-C6 168°; C4-O5-C6-C7 -81°; O5-C6-C7-N8 -8°; C6-C7-N8-H17 -180°	0.00
2	C1-C2-C3-C4 -178°; C3-C4-O5-C6 162°; C4-O5-C6-C7 -83°; O5-C6-C7-N8 -6°; C6-C7-N8-H17 1°	0.02
3	C1-C2-C3-C4 -178°; C3-C4-O5-C6 -163°; C4-O5-C6-C7 -169°; O5-C6-C7-N8 3°; C6-C7-N8-H17 180°	1.74
4	C1-C2-C3-C4 -179°; C3-C4-O5-C6 12°; C4-O5-C6-C7 -86°; O5-C6-C7-N8 -13°; C6-C7-N8-H17 179°	12.54
5	C1-C2-C3-C4 -178°; C3-C4-O5-C6 -1°; C4-O5-C6-C7 180°; O5-C6-C7-N8 -1°; C6-C7-N8-H17 -180°	13.06